## Vibrations (computed, isolated molecules, harmonic)

### C[P@](CCC[C@H]1CCCN1C#N)[C@H](NO)OC(=O)c1ncsn1, C13H20N5O3PS

Harmonic vibrations (cm^-1): 14, 24, 32, 37, 43, 55, 59, 71, 99, 107, 125, 132, 148, 168, 171, 187, 203, 225, 240, 255, 277, 279, 292, 306, 324, 338, 360, 387, 446, 485, 514, 520, 537, 566, 567, 580, 616, 647, 667, 689, 728, 740, 752, 772, 805, 821, 831, 853, 875, 877, 883, 893, 903, 905, 913, 929, 936, 958, 965, 984, 1023, 1033, 1056, 1079, 1106, 1129, 1150, 1160, 1175, 1193, 1199, 1215, 1241, 1267, 1272, 1279, 1294, 1319, 1325, 1328, 1332, 1346, 1346, 1359, 1372, 1376, 1386, 1391, 1402, 1410, 1415, 1462, 1468, 1478, 1485, 1488, 1497, 1498, 1505, 1516, 1533, 1803, 2264, 3019, 3027, 3039, 3040, 3041, 3045, 3060, 3066, 3068, 3083, 3092, 3107, 3115, 3123, 3130, 3135, 3144, 3214, 3490, 3832
Zero-point energy: 214.4 kcal/mol
Entropy at 298.15 K (vibrations below 60 cm^-1 counted as 60): 692.5 J/(mol K)
Rotational constants (GHz): 0.243, 0.209, 0.145

### C[P@](CCC[C@@H]1CCCN1C#N)[C@@H](NO)OC(=O)c1ncsn1, C13H20N5O3PS

Harmonic vibrations (cm^-1): 14, 21, 32, 37, 58, 65, 80, 93, 102, 118, 128, 156, 159, 172, 179, 203, 213, 223, 228, 250, 266, 280, 289, 302, 316, 374, 429, 441, 463, 488, 512, 544, 559, 565, 589, 614, 643, 658, 683, 697, 711, 736, 756, 779, 813, 820, 840, 851, 857, 866, 879, 883, 893, 904, 920, 928, 933, 947, 967, 972, 1029, 1034, 1051, 1076, 1094, 1134, 1150, 1152, 1154, 1185, 1189, 1209, 1235, 1260, 1271, 1289, 1298, 1299, 1314, 1325, 1331, 1350, 1359, 1365, 1370, 1374, 1382, 1394, 1416, 1418, 1434, 1464, 1477, 1479, 1482, 1493, 1495, 1504, 1507, 1511, 1528, 1787, 2267, 3019, 3030, 3035, 3041, 3048, 3049, 3057, 3062, 3066, 3067, 3080, 3120, 3124, 3126, 3131, 3136, 3140, 3234, 3506, 3710
Zero-point energy: 214.7 kcal/mol
Entropy at 298.15 K (vibrations below 60 cm^-1 counted as 60): 682.6 J/(mol K)
Rotational constants (GHz): 0.315, 0.119, 0.101

### C[P@](CCC[C@@H]1CN[C@@H]2C[C@H]12)[C@@H]1NCC[C@H]1C=O, C14H25N2OP

Harmonic vibrations (cm^-1): 8, 22, 31, 49, 60, 82, 96, 126, 147, 178, 186, 201, 206, 221, 242, 256, 281, 306, 356, 383, 405, 406, 434, 522, 552, 615, 625, 638, 644, 672, 716, 764, 769, 788, 810, 819, 834, 856, 886, 888, 898, 910, 915, 935, 947, 950, 959, 983, 989, 1004, 1006, 1032, 1039, 1040, 1061, 1083, 1087, 1106, 1112, 1126, 1132, 1141, 1175, 1189, 1198, 1210, 1215, 1218, 1237, 1240, 1262, 1280, 1299, 1304, 1310, 1315, 1337, 1340, 1343, 1355, 1366, 1386, 1393, 1398, 1413, 1414, 1441, 1442, 1463, 1470, 1480, 1489, 1491, 1496, 1505, 1527, 1533, 1777, 2917, 2978, 2980, 3013, 3016, 3020, 3022, 3025, 3027, 3043, 3046, 3062, 3068, 3075, 3083, 3091, 3115, 3116, 3123, 3136, 3182, 3191, 3227, 3525, 3548
Zero-point energy: 238.0 kcal/mol
Entropy at 298.15 K (vibrations below 60 cm^-1 counted as 60): 593.7 J/(mol K)
Rotational constants (GHz): 0.584, 0.215, 0.184

### C[P@](CCCC[C@H]1C[C@@H]2CCOC[C@@H]2CS1)c1nn[nH]n1, C14H25N4OPS

Harmonic vibrations (cm^-1): 14, 26, 40, 47, 73, 78, 86, 92, 136, 157, 162, 175, 205, 213, 221, 257, 273, 291, 299, 312, 328, 336, 350, 372, 420, 443, 459, 474, 509, 542, 588, 624, 640, 653, 694, 717, 722, 734, 763, 772, 778, 818, 858, 867, 876, 898, 910, 918, 931, 948, 966, 999, 1010, 1024, 1041, 1049, 1055, 1061, 1069, 1088, 1108, 1114, 1121, 1147, 1148, 1156, 1168, 1174, 1182, 1209, 1233, 1236, 1250, 1257, 1267, 1271, 1287, 1292, 1305, 1313, 1319, 1329, 1330, 1343, 1344, 1358, 1364, 1384, 1390, 1394, 1400, 1403, 1407, 1410, 1423, 1456, 1464, 1471, 1471, 1474, 1487, 1496, 1500, 1501, 1503, 1505, 1520, 2975, 2985, 3005, 3010, 3014, 3025, 3028, 3034, 3035, 3042, 3043, 3047, 3048, 3059, 3069, 3072, 3083, 3088, 3090, 3096, 3108, 3114, 3132, 3143, 3646
Zero-point energy: 247.5 kcal/mol
Entropy at 298.15 K (vibrations below 60 cm^-1 counted as 60): 633.0 J/(mol K)
Rotational constants (GHz): 0.632, 0.123, 0.111

### C[P@](CCCO)[C@H](CO)c1ccc[nH]1, C10H18NO2P

Harmonic vibrations (cm^-1): 26, 56, 64, 75, 102, 108, 130, 164, 180, 186, 212, 223, 253, 264, 271, 325, 350, 374, 398, 471, 490, 544, 634, 656, 669, 691, 721, 737, 748, 807, 829, 879, 883, 887, 898, 907, 928, 942, 1001, 1028, 1045, 1047, 1068, 1092, 1106, 1111, 1141, 1166, 1174, 1180, 1208, 1253, 1282, 1295, 1321, 1325, 1329, 1374, 1383, 1401, 1410, 1431, 1443, 1460, 1466, 1471, 1478, 1480, 1506, 1512, 1519, 1608, 2995, 3024, 3026, 3028, 3037, 3044, 3076, 3087, 3090, 3107, 3114, 3130, 3246, 3260, 3278, 3653, 3786, 3804
Zero-point energy: 171.5 kcal/mol
Entropy at 298.15 K (vibrations below 60 cm^-1 counted as 60): 536.7 J/(mol K)
Rotational constants (GHz): 0.669, 0.603, 0.359